Calculated tautomers (gas phase, 298.15 K, machine-learned potential, ±0.4 kcal/mol)

tautomer A: tautomer B, ΔH (A to B) (kcal/mol), ΔG (A to B) (kcal/mol)
- CC(=O)Nc1ncon1: CC(=O)N=c1nco[nH]1, 18.1, 18.1
- CC(=O)Nc1ncon1: C=C(O)Nc1ncon1, 20.7, 20.7
- CC(=O)Nc1ncon1: C=C(O)N=c1nco[nH]1, 40.1, 40.6
- CC(=O)Nc1ncon1: CC(O)=Nc1ncon1, 6.2, 6.8
- CC(=O)Nc1ncsn1: C=C(O)Nc1ncsn1, 19.7, 20.0
- CC(=O)Nc1ncsn1: C=C(O)N=c1ncs[nH]1, 40.7, 41.0
- CC(=O)Nc1ncsn1: CC(O)=Nc1ncsn1, 6.7, 7.1
- CC(=O)Nc1ncsn1: CC(=O)N=c1ncs[nH]1, 15.8, 15.7
- CC(=O)Nc1nnco1: C=C(O)Nc1nnco1, 19.6, 19.8
- CC(=O)Nc1nnco1: CC(O)=Nc1nnco1, 6.6, 7.0
- CC(=O)Nc1nnco1: C=C(O)N=c1[nH]nco1, 24.4, 24.7
- CC(=O)Nc1nnco1: CC(=O)N=c1[nH]nco1, 0.8, 1.1